Calculated isomers (isolated molecules, 298.15 K)

C13H13F3O (±0.7 kcal/mol)

| isomer | relative enthalpy (kcal/mol) |
| --- | --- |
| FC(F)(F)O[C@H]1C=CCC[C@@H]1c1ccccc1 | 0.0 |
| O[C@H]1C=CCC[C@@H]1c1ccc(C(F)(F)F)cc1 | 0.9 |
| FC(F)(F)[C@H]1CCC=C[C@@H]1Oc1ccccc1 | 7.2 |
| OCC[C@H]1C=C(c2ccc(C(F)(F)F)cc2)C1 | 25.8 |
| COC[C@H]1C=C(c2ccc(C(F)(F)F)cc2)C1 | 35.1 |
| COCC1=C[C@H](c2ccc(C(F)(F)F)cc2)C1 | 39.2 |

C13H14N4O2S (±0.3 kcal/mol)

| isomer | relative enthalpy (kcal/mol) |
| --- | --- |
| NNc1cc(/C=N/O)cnc1[C@H](O)c1cccc(S)c1 | 0.0 |
| NNc1cc(/C=N\O)cnc1[C@H](O)c1cccc(S)c1 | 2.0 |

C6H12O3S (±0.2 kcal/mol)

| isomer | relative enthalpy (kcal/mol) |
| --- | --- |
| CC/C=C(\O)CS(C)(=O)=O | 0.0 |
| CC/C=C(/O)CS(C)(=O)=O | 1.9 |

C9H12NOP (±0.2 kcal/mol)

| isomer | relative enthalpy (kcal/mol) |
| --- | --- |
| CP(C)c1ccccc1/C=N/O | 0.0 |
| CP(C)c1ccccc1/C=N\O | 1.9 |

C12H11NO (±0.2 kcal/mol)

| isomer | relative enthalpy (kcal/mol) |
| --- | --- |
| N#CC[C@@H]1C=C[C@H](c2ccco2)C=C1 | 0.0 |
| N#CC[C@@H]1C=C[C@@H](c2ccco2)C=C1 | 0.5 |

C9H9NS (±0.2 kcal/mol)

| isomer | relative enthalpy (kcal/mol) |
| --- | --- |
| C#CC[C@H]1N[C@@H]1c1cccs1 | 0.0 |
| C#CC[C@H]1N[C@H]1c1cccs1 | 0.4 |